Calculated conformers (gas phase, atoms numbered as in the SMILES, hydrogens last, ±0.1 kcal/mol)

COC(=O)[C@]1(S(=O)(=O)C2CCCCC2)CC[C@]2(Cl)NC[C@H]21:

conformer	shape	ΔE (kcal/mol)
1	C1-O2-C3-O4 -8°; O2-C3-C5-S6 -83°; C3-C5-S6-O7 -1°; C5-S6-C9-C10 -168°; S6 on C9 equatorial	0.00
2	C1-O2-C3-O4 -1°; O2-C3-C5-S6 -71°; C3-C5-S6-O7 -141°; C5-S6-C9-C10 170°; S6 on C9 equatorial	0.11
3	C1-O2-C3-O4 -2°; O2-C3-C5-S6 -101°; C3-C5-S6-O7 152°; C5-S6-C9-C10 70°; S6 on C9 equatorial	2.15
4	C1-O2-C3-O4 0°; O2-C3-C5-S6 138°; C3-C5-S6-O7 91°; C5-S6-C9-C10 -58°; S6 on C9 equatorial	2.24
5	C1-O2-C3-O4 0°; O2-C3-C5-S6 -75°; C3-C5-S6-O7 -155°; C5-S6-C9-C10 76°; S6 on C9 equatorial	2.80

COC(=O)[C@]1(S(=O)(=O)C2CCCCC2)CC[C@@]2(Cl)NC[C@H]12:

conformer	shape	ΔE (kcal/mol)
1	C1-O2-C3-O4 -2°; O2-C3-C5-S6 94°; C3-C5-S6-O7 169°; C5-S6-C9-C10 60°; S6 on C9 equatorial	0.00
2	C1-O2-C3-O4 -1°; O2-C3-C5-S6 93°; C3-C5-S6-O7 -56°; C5-S6-C9-C10 138°; S6 on C9 equatorial	1.54
3	C1-O2-C3-O4 3°; O2-C3-C5-S6 -81°; C3-C5-S6-O7 69°; C5-S6-C9-C10 -52°; S6 on C9 equatorial	2.00

COC(=O)[C@]1(S(=O)(=O)C2CCCCC2)CC[C@@]2(Cl)NC[C@@H]12:

conformer	shape	ΔE (kcal/mol)
1	C1-O2-C3-O4 2°; O2-C3-C5-S6 105°; C3-C5-S6-O7 -177°; C5-S6-C9-C10 -164°; S6 on C9 equatorial	0.00
2	C1-O2-C3-O4 0°; O2-C3-C5-S6 -73°; C3-C5-S6-O7 83°; C5-S6-C9-C10 -65°; S6 on C9 equatorial	0.41
3	C1-O2-C3-O4 3°; O2-C3-C5-S6 100°; C3-C5-S6-O7 -50°; C5-S6-C9-C10 -160°; S6 on C9 axial	1.45
4	C1-O2-C3-O4 -1°; O2-C3-C5-S6 -71°; C3-C5-S6-O7 -150°; C5-S6-C9-C10 -65°; S6 on C9 axial	2.04

COC(=O)[C@]1(S(=O)(=O)CCC(=O)[C@H]2CCCCCNC2)NCCO1:

conformer	shape	ΔE (kcal/mol)
1	C1-O2-C3-O4 -1°; O2-C3-C5-S6 -53°; C3-C5-S6-O7 -43°; C5-S6-C9-C10 173°; S6-C9-C10-C11 174°; hydrogen bond N21-H···O4 2.18 Å	0.00
2	C1-O2-C3-O4 -5°; O2-C3-C5-S6 -94°; C3-C5-S6-O7 166°; C5-S6-C9-C10 173°; S6-C9-C10-C11 178°	1.43
3	C1-O2-C3-O4 3°; O2-C3-C5-S6 116°; C3-C5-S6-O7 -52°; C5-S6-C9-C10 64°; S6-C9-C10-C11 168°	1.80
4	C1-O2-C3-O4 -4°; O2-C3-C5-S6 -92°; C3-C5-S6-O7 172°; C5-S6-C9-C10 -83°; S6-C9-C10-C11 -170°	1.96
5	C1-O2-C3-O4 0°; O2-C3-C5-S6 -89°; C3-C5-S6-O7 164°; C5-S6-C9-C10 66°; S6-C9-C10-C11 -175°	2.86

COC(=O)[C@]1(S(=O)(=O)CCC(=O)[C@@H]2CCCCCNC2)NCCO1:

conformer	shape	ΔE (kcal/mol)
1	C1-O2-C3-O4 -4°; O2-C3-C5-S6 -96°; C3-C5-S6-O7 41°; C5-S6-C9-C10 -160°; S6-C9-C10-C11 86°	0.00
2	C1-O2-C3-O4 -4°; O2-C3-C5-S6 -90°; C3-C5-S6-O7 44°; C5-S6-C9-C10 -92°; S6-C9-C10-C11 -69°	0.91
3	C1-O2-C3-O4 -4°; O2-C3-C5-S6 -20°; C3-C5-S6-O7 -168°; C5-S6-C9-C10 -64°; S6-C9-C10-C11 89°; hydrogen bond N21-H···O4 2.17 Å	1.12
4	C1-O2-C3-O4 -3°; O2-C3-C5-S6 -57°; C3-C5-S6-O7 -36°; C5-S6-C9-C10 84°; S6-C9-C10-C11 177°; hydrogen bond N21-H···O4 2.17 Å	2.00
5	C1-O2-C3-O4 0°; O2-C3-C5-S6 147°; C3-C5-S6-O7 -48°; C5-S6-C9-C10 165°; S6-C9-C10-C11 -86°; hydrogen bond N21-H···O8 2.25 Å	2.55

COC(=O)[C@]1(S(=O)(=O)N[C@H]2CC[C@H]([Si](C)(C)C)C2)CCCN1:

conformer	shape	ΔE (kcal/mol)
1	C1-O2-C3-O4 2°; O2-C3-C5-S6 62°; C3-C5-S6-O7 168°; C5-S6-N9-C10 90°; S6-N9-C10-C11 96°; hydrogen bond N22-H···O4 2.10 Å	0.00
2	C1-O2-C3-O4 4°; O2-C3-C5-S6 63°; C3-C5-S6-O7 48°; C5-S6-N9-C10 89°; S6-N9-C10-C11 85°	0.51
3	C1-O2-C3-O4 -2°; O2-C3-C5-S6 -66°; C3-C5-S6-O7 -174°; C5-S6-N9-C10 78°; S6-N9-C10-C11 119°	1.40
4	C1-O2-C3-O4 -4°; O2-C3-C5-S6 -95°; C3-C5-S6-O7 -66°; C5-S6-N9-C10 144°; S6-N9-C10-C11 164°	2.46
5	C1-O2-C3-O4 -3°; O2-C3-C5-S6 -103°; C3-C5-S6-O7 -59°; C5-S6-N9-C10 91°; S6-N9-C10-C11 97°	2.97